## Bonds broken and formed, calculated (gas phase, 298.15 K, bond dissociation enthalpies in kcal/mol, from a machine-learned potential, ±0.5 kcal/mol)

COCC=CBr + ClCl (chlorine) → Cl (hydrogen chloride) + ClCOCC=CBr: ΔH -31.9 kcal/mol
  broken: H-C in COCC=CBr 96.8, Cl-Cl in ClCl (chlorine) 57.8
  formed: H-Cl in Cl (hydrogen chloride) 103.0, C-Cl in ClCOCC=CBr 83.5

COCC=CC(=O)O + N (ammonia) → NCC=CC(=O)O + CO (methanol): ΔH 2.1 kcal/mol
  broken: C-O in COCC=CC(=O)O 68.9, N-H in N (ammonia) 107.2
  formed: C-N in NCC=CC(=O)O 69.3, O-H in CO (methanol) 104.7